Bonds broken and formed (computed, gas phase, 298.15 K, bond dissociation enthalpies in kJ/mol, from a machine-learned potential, ±2 kJ/mol)

CCc1cncc(C(=O)OC)c1 + hydrogen ([H][H]) -> methanol (CO) + CCc1cncc(C=O)c1; broken O-C in CCc1cncc(C(=O)OC)c1 422, H-H in hydrogen ([H][H]) 435; formed O-H in methanol (CO) 438, C-H in CCc1cncc(C=O)c1 381; ΔH 857 - 819 = 38 kJ/mol